Calculated conformers of N#Cc1ccc([C@@H]2CC[C@H](S)C2=O)cc1 (isolated molecules, atoms numbered as in the SMILES, hydrogens last, from a machine-learned potential, ±0.004 eV)

{"conformer": "1", "shape": "C5-C6-C7-C8 64°; C9-C10-S11-H24 -166°", "relative_energy_ev": 0.000}
{"conformer": "2", "shape": "C5-C6-C7-C8 -179°; C9-C10-S11-H24 -164°", "relative_energy_ev": 0.032}
{"conformer": "3", "shape": "C5-C6-C7-C8 93°; C9-C10-S11-H24 -164°", "relative_energy_ev": 0.078}
{"conformer": "4", "shape": "C5-C6-C7-C8 9°; C9-C10-S11-H24 -160°", "relative_energy_ev": 0.083}
{"conformer": "5", "shape": "C5-C6-C7-C8 89°; C9-C10-S11-H24 -46°", "relative_energy_ev": 0.114}